Computed bond lengths and angles of C[Si](C)(C)C1C=CCC=C1 (isolated molecules, atoms numbered as in the SMILES, hydrogens last)

| bond | length (Å) |
| --- | --- |
| C1-Si2 | 1.865 |
| Si2-C3 | 1.869 |
| Si2-C4 | 1.869 |
| Si2-C5 | 1.900 |
| C5-C6 | 1.497 |
| C6=C7 | 1.335 |
| C7-C8 | 1.501 |
| C8-C9 | 1.501 |
| C9=C10 | 1.335 |
| C10-C5 | 1.497 |
| C1-H11 | 1.091 |
| C1-H12 | 1.091 |
| C1-H13 | 1.091 |
| C3-H14 | 1.091 |
| C3-H15 | 1.091 |
| C3-H16 | 1.091 |
| C4-H17 | 1.090 |
| C4-H18 | 1.091 |
| C4-H19 | 1.091 |
| C5-H20 | 1.096 |
| C6-H21 | 1.084 |
| C7-H22 | 1.083 |
| C8-H23 | 1.097 |
| C8-H24 | 1.093 |
| C9-H25 | 1.083 |
| C10-H26 | 1.084 |

| angle | value (degrees) |
| --- | --- |
| C1-Si2-C3 | 110.3 |
| C1-Si2-C4 | 110.4 |
| C1-Si2-C5 | 108.7 |
| C3-Si2-C4 | 109.6 |
| C3-Si2-C5 | 108.9 |
| C4-Si2-C5 | 108.9 |
| Si2-C5-C6 | 109.9 |
| Si2-C5-C10 | 109.9 |
| C6-C5-C10 | 111.6 |
| C5-C6-C7 | 123.1 |
| C6-C7-C8 | 122.9 |
| C7-C8-C9 | 111.9 |
| C8-C9-C10 | 122.9 |
| C9-C10-C5 | 123.1 |